# Conformers (computed, isolated molecules, atoms numbered as in the SMILES, hydrogens last, ±0.4 kJ/mol)

## CC(C)(C)[C@@H]1CCC[C@H]([N+](=O)[O-])C1

| conformer | shape | energy above the lowest (kJ/mol) |
| --- | --- | --- |
| 1 | C1-C2-C5-C6 -58°; C8-C9-N10-O11 118°; C2 on C5 equatorial; N10 on C9 equatorial | 0.00 |
| 2 | C1-C2-C5-C6 72°; C8-C9-N10-O11 -36° | 20.38 |
| 3 | C1-C2-C5-C6 54°; C8-C9-N10-O11 24° | 22.78 |

## CC(C)[C@@H]1CCC[C@H](C(=O)O)C1

| conformer | shape | energy above the lowest (kJ/mol) |
| --- | --- | --- |
| 1 | C1-C2-C4-C5 -56°; C7-C8-C9-O10 -19°; C8-C9-O11-H28 178°; C2 on C4 equatorial; C9 on C8 equatorial | 0.00 |
| 2 | C1-C2-C4-C5 59°; C7-C8-C9-O10 -109°; C8-C9-O11-H28 -178°; C2 on C4 equatorial; C9 on C8 equatorial | 0.02 |
| 3 | C1-C2-C4-C5 178°; C7-C8-C9-O10 -106°; C8-C9-O11-H28 -178°; C2 on C4 equatorial; C9 on C8 equatorial | 0.04 |
| 4 | C1-C2-C4-C5 59°; C7-C8-C9-O10 -15°; C8-C9-O11-H28 178°; C2 on C4 equatorial; C9 on C8 equatorial | 0.15 |
| 5 | C1-C2-C4-C5 67°; C7-C8-C9-O10 -104°; C8-C9-O11-H28 2°; C2 on C4 equatorial; C9 on C8 equatorial | 20.46 |

## CC(C)[C@@H]1CCC[C@@H](Cc2ccccc2)C1

| conformer | shape | energy above the lowest (kJ/mol) |
| --- | --- | --- |
| 1 | C1-C2-C4-C5 -63°; C7-C8-C9-C10 -174°; C8-C9-C10-C11 -106°; C2 on C4 axial; C9 on C8 equatorial | 0.00 |
| 2 | C1-C2-C4-C5 -59°; C7-C8-C9-C10 -64°; C8-C9-C10-C11 104°; C2 on C4 axial; C9 on C8 equatorial | 2.25 |
| 3 | C1-C2-C4-C5 -179°; C7-C8-C9-C10 -60°; C8-C9-C10-C11 109°; C2 on C4 equatorial; C9 on C8 axial | 3.20 |
| 4 | C1-C2-C4-C5 70°; C7-C8-C9-C10 -60°; C8-C9-C10-C11 -73°; C2 on C4 equatorial; C9 on C8 axial | 3.59 |
| 5 | C1-C2-C4-C5 -67°; C7-C8-C9-C10 -60°; C8-C9-C10-C11 -74°; C2 on C4 equatorial; C9 on C8 axial | 3.70 |

## CC(C)[C@@H]1CCC[C@H](Cc2ccccc2)C1

| conformer | shape | energy above the lowest (kJ/mol) |
| --- | --- | --- |
| 1 | C1-C2-C4-C5 68°; C7-C8-C9-C10 173°; C8-C9-C10-C11 104°; C2 on C4 equatorial; C9 on C8 equatorial | 0.00 |
| 2 | C1-C2-C4-C5 -180°; C7-C8-C9-C10 176°; C8-C9-C10-C11 108°; C2 on C4 equatorial; C9 on C8 equatorial | 0.13 |
| 3 | C1-C2-C4-C5 69°; C7-C8-C9-C10 63°; C8-C9-C10-C11 -105°; C2 on C4 equatorial; C9 on C8 equatorial | 0.79 |
| 4 | C1-C2-C4-C5 178°; C7-C8-C9-C10 62°; C8-C9-C10-C11 72°; C2 on C4 equatorial; C9 on C8 equatorial | 0.85 |
| 5 | C1-C2-C4-C5 -68°; C7-C8-C9-C10 -63°; C8-C9-C10-C11 90°; C2 on C4 equatorial; C9 on C8 equatorial | 3.00 |